# Reaction thermochemistry, computed (gas phase, 298.15 K, ±0.6 kcal/mol)

| reaction | ΔH (kcal/mol) | Gibbs energy of reaction (kcal/mol) |
| --- | --- | --- |
| CCNCCl + O = CCNCO + Cl | 6.3 | 6.9 |
| CCNCCl + ClCl = CC(Cl)NCCl + Cl | -31.8 | -31.0 |
| C=CC(OC#N)S(C)=O + C = C=C + CC(OC#N)S(C)=O | 2.7 | 1.8 |
| C=CC(OC#N)S(C)=O + C = C=CC + CS(=O)COC#N | 6.5 | 4.1 |
| CCc1cnn[nH]1 + ClCl = ClCCc1cnn[nH]1 + Cl | -29.0 | -28.1 |
| CCc1cnn[nH]1 + O[N+](=O)[O-] = CCc1[nH]nnc1[N+](=O)[O-] + O | -26.1 | -24.4 |